Conformers, computed (gas phase, atoms numbered as in the SMILES, hydrogens last, machine-learned potential, ±0.4 kJ/mol)

CP(C)CSCc1ccncc1:

conformer: shape | ΔE (kJ/mol)
- 1: C1-P2-C4-S5 74°; P2-C4-S5-C6 65°; C4-S5-C6-C7 58°; S5-C6-C7-C8 -110° | 0.0
- 2: C1-P2-C4-S5 -58°; P2-C4-S5-C6 140°; C4-S5-C6-C7 -64°; S5-C6-C7-C8 -68° | 5.8
- 3: C1-P2-C4-S5 -51°; P2-C4-S5-C6 180°; C4-S5-C6-C7 61°; S5-C6-C7-C8 -110° | 6.1
- 4: C1-P2-C4-S5 -179°; P2-C4-S5-C6 -171°; C4-S5-C6-C7 -58°; S5-C6-C7-C8 -67° | 8.3

CS(=O)(=O)CSCC#N:

- 1: C1-S2-C5-S6 62°; S2-C5-S6-C7 76°; C5-S6-C7-C8 60° | 0.0
- 2: C1-S2-C5-S6 173°; S2-C5-S6-C7 -78°; C5-S6-C7-C8 -52° | 3.8
- 3: C1-S2-C5-S6 -61°; S2-C5-S6-C7 -75°; C5-S6-C7-C8 180° | 7.1
- 4: C1-S2-C5-S6 51°; S2-C5-S6-C7 58°; C5-S6-C7-C8 -100° | 8.9
- 5: C1-S2-C5-S6 -67°; S2-C5-S6-C7 130°; C5-S6-C7-C8 -59° | 11.8

16
CS(=O)(=O)CSCC#N conformer 1, 0.0 kJ/mol
C 1.9682 0.0850 1.4330
S 0.2814 0.5756 1.2704
O 0.0909 1.7992 1.9884
O -0.5448 -0.5638 1.5536
C 0.1038 0.9625 -0.4658
S 0.3825 -0.4143 -1.5795
C -1.1674 -1.3304 -1.3535
C -2.3224 -0.5174 -1.7150
N -3.2115 0.1747 -1.9756
H 2.0895 -0.1778 2.4813
H 2.1566 -0.7755 0.7984
H 2.6089 0.9245 1.1781
H -0.9047 1.3683 -0.5702
H 0.8221 1.7436 -0.7083
H -1.2559 -1.6619 -0.3219
H -1.0972 -2.1925 -2.0133

16
CS(=O)(=O)CSCC#N conformer 2, 3.8 kJ/mol
C -1.9081 -0.4407 1.5018
S -1.2721 -0.4867 -0.1441
O -2.3613 -0.3225 -1.0564
O -0.4025 -1.6234 -0.2551
C -0.2507 0.9829 -0.2098
S 0.6926 1.0627 -1.7311
C 2.0163 -0.1256 -1.3584
C 2.6644 0.1811 -0.0895
N 3.1059 0.4420 0.9472
H -1.0853 -0.5043 2.2082
H -2.4869 0.4690 1.6365
H -2.5529 -1.3120 1.5912
H 0.4065 0.9990 0.6608
H -0.9137 1.8460 -0.1961
H 1.6183 -1.1362 -1.3306
H 2.7294 -0.0312 -2.1746

16
CS(=O)(=O)CSCC#N conformer 3, 7.1 kJ/mol
C -0.9190 -0.1493 2.1768
S -0.1430 1.0623 1.1579
O 1.2519 0.7386 1.0565
O -0.5466 2.3634 1.5991
C -0.8798 0.8201 -0.4544
S -0.6211 -0.7943 -1.1879
C 1.1166 -0.6133 -1.6979
C 1.5372 -1.8580 -2.3272
N 1.8594 -2.8509 -2.8231
H -0.7224 -1.1383 1.7740
H -1.9833 0.0616 2.2318
H -0.4596 -0.0347 3.1557
H -0.4726 1.6243 -1.0689
H -1.9533 0.9703 -0.3508
H 1.2028 0.2018 -2.4145
H 1.7330 -0.4037 -0.8271

16
CS(=O)(=O)CSCC#N conformer 4, 8.9 kJ/mol
C -1.0057 -1.4699 -0.8062
S -1.3899 -0.1826 0.3330
O -1.3113 1.0741 -0.3550
O -2.5796 -0.5354 1.0475
C -0.0631 -0.1984 1.5332
S 1.6182 -0.1760 0.9078
C 1.6519 1.3541 -0.0774
C 1.4979 1.0742 -1.5017
N 1.4051 0.8016 -2.6214
H -0.9296 -2.4115 -0.2692
H -1.8508 -1.4938 -1.4913
H -0.0907 -1.2305 -1.3394
H -0.2792 0.6602 2.1697
H -0.1557 -1.1099 2.1214
H 2.6197 1.8183 0.0973
H 0.8629 2.0254 0.2516

CS(=O)(=O)CSCC(=O)O:

- 1: C1-S2-C5-S6 62°; S2-C5-S6-C7 74°; C5-S6-C7-C8 66°; S6-C7-C8-O9 -16°; C7-C8-O10-H18 177° | 0.0
- 2: C1-S2-C5-S6 -54°; S2-C5-S6-C7 -63°; C5-S6-C7-C8 93°; S6-C7-C8-O9 15°; C7-C8-O10-H18 -180° | 0.7
- 3: C1-S2-C5-S6 60°; S2-C5-S6-C7 76°; C5-S6-C7-C8 82°; S6-C7-C8-O9 111°; C7-C8-O10-H18 179° | 2.6
- 4: C1-S2-C5-S6 56°; S2-C5-S6-C7 67°; C5-S6-C7-C8 53°; S6-C7-C8-O9 86°; C7-C8-O10-H18 1°; hydrogen bond O10-H···O3 1.84 Å | 4.8
- 5: C1-S2-C5-S6 55°; S2-C5-S6-C7 69°; C5-S6-C7-C8 -92°; S6-C7-C8-O9 165°; C7-C8-O10-H18 -178° | 10.2

18
CS(=O)(=O)CSCC(=O)O conformer 1, 0.0 kJ/mol
C 0.0172 -2.7990 -0.6528
S 1.0380 -1.3663 -0.5136
O 2.1849 -1.5416 -1.3543
O 1.2135 -1.0777 0.8831
C 0.0612 -0.0583 -1.2332
S -1.4943 0.2818 -0.4070
C -0.9364 1.1212 1.0803
C -0.2913 2.4620 0.8348
O 0.1157 2.8781 -0.2161
O -0.1900 3.1481 1.9876
H -0.1438 -3.0176 -1.7046
H 0.5799 -3.6011 -0.1812
H -0.9179 -2.6255 -0.1293
H 0.7053 0.8203 -1.2454
H -0.1639 -0.3461 -2.2590
H -0.2319 0.4954 1.6273
H -1.8180 1.2558 1.7042
H 0.2719 3.9703 1.7791

18
CS(=O)(=O)CSCC(=O)O conformer 2, 0.7 kJ/mol
C -1.1429 1.5227 -1.0963
S -1.4253 -0.1882 -0.7927
O -2.7347 -0.5369 -1.2602
O -0.2850 -0.9303 -1.2555
C -1.4621 -0.3421 0.9876
S -0.0562 0.3153 1.8857
C 1.2858 -0.7148 1.2770
C 2.0301 -0.1430 0.0912
O 1.9825 0.9904 -0.3025
O 2.8282 -1.0806 -0.4425
H -1.1719 1.6236 -2.1789
H -0.1669 1.7978 -0.7066
H -1.9461 2.0986 -0.6440
H -2.3426 0.1888 1.3461
H -1.5995 -1.4112 1.1548
H 0.9282 -1.7116 1.0307
H 1.9996 -0.8114 2.0957
H 3.2787 -0.6671 -1.1897

18
CS(=O)(=O)CSCC(=O)O conformer 3, 2.6 kJ/mol
C -0.7076 -0.1310 -2.7655
S 0.3802 0.6732 -1.6332
O 1.4476 -0.2344 -1.3193
O 0.6781 1.9801 -2.1389
C -0.6040 0.9053 -0.1612
S -1.2289 -0.6011 0.5860
C 0.2557 -1.2511 1.3964
C 0.4959 -0.6082 2.7335
O 0.3866 -1.1557 3.7961
O 0.8575 0.6877 2.6098
H -0.1122 -0.3052 -3.6586
H -1.5401 0.5303 -2.9896
H -1.0427 -1.0705 -2.3368
H 0.0335 1.4629 0.5241
H -1.4586 1.5221 -0.4352
H 1.1055 -1.1180 0.7300
H 0.0707 -2.3090 1.5555
H 0.9827 1.0228 3.5068

18
CS(=O)(=O)CSCC(=O)O conformer 4, 4.8 kJ/mol
C 0.9406 -0.5098 2.3414
S 0.1074 -1.2109 0.9581
O 1.0438 -1.2440 -0.1439
O -0.5373 -2.4206 1.3647
C -1.1653 -0.0346 0.5309
S -0.6113 1.6348 0.1797
C 0.3306 1.4494 -1.3604
C -0.4656 0.7364 -2.4386
O -1.2086 1.3069 -3.1856
O -0.3024 -0.5939 -2.4907
H 1.7303 -1.2159 2.5876
H 1.3523 0.4561 2.0663
H 0.2374 -0.4262 3.1655
H -1.8470 0.0271 1.3780
H -1.6915 -0.4934 -0.3083
H 1.2802 0.9608 -1.1612
H 0.4952 2.4733 -1.6860
H 0.3112 -0.8954 -1.7977

CS(=O)(=O)CSCCF:

- 1: C1-S2-C5-S6 -60°; S2-C5-S6-C7 -78°; C5-S6-C7-C8 -82°; S6-C7-C8-F9 65° | 0.0
- 2: C1-S2-C5-S6 60°; S2-C5-S6-C7 79°; C5-S6-C7-C8 79°; S6-C7-C8-F9 180° | 4.2
- 3: C1-S2-C5-S6 -60°; S2-C5-S6-C7 -78°; C5-S6-C7-C8 163°; S6-C7-C8-F9 61° | 5.1
- 4: C1-S2-C5-S6 59°; S2-C5-S6-C7 74°; C5-S6-C7-C8 163°; S6-C7-C8-F9 62° | 6.7
- 5: C1-S2-C5-S6 -176°; S2-C5-S6-C7 82°; C5-S6-C7-C8 80°; S6-C7-C8-F9 -67° | 7.1

18
CS(=O)(=O)CSCCF conformer 1, 0.0 kJ/mol
C -2.4612 0.0475 1.3817
S -0.7796 0.5541 1.5528
O -0.7398 1.7134 2.3950
O 0.0015 -0.6024 1.8894
C -0.3136 1.0938 -0.0843
S -0.4358 -0.1619 -1.3612
C 1.0629 -1.1286 -1.0573
C 2.3028 -0.5311 -1.6720
F 2.5880 0.6922 -1.0791
H -2.7630 -0.2819 2.3731
H -2.5191 -0.7692 0.6689
H -3.0592 0.8989 1.0694
H -0.9734 1.9174 -0.3513
H 0.7028 1.4698 0.0177
H 0.8766 -2.1007 -1.5151
H 1.1745 -1.2756 0.0149
H 2.1745 -0.3535 -2.7385
H 3.1610 -1.1822 -1.5043

18
CS(=O)(=O)CSCCF conformer 2, 4.2 kJ/mol
C 1.7158 -2.1215 -0.7470
S 1.5292 -0.8833 0.4950
O 0.5102 -1.3129 1.4086
O 2.8281 -0.5284 0.9855
C 0.9187 0.5414 -0.3967
S -0.6394 0.3013 -1.2536
C -1.8202 0.4430 0.1074
C -2.0628 1.8915 0.4628
F -2.9770 1.9545 1.5021
H 0.7515 -2.3176 -1.2055
H 2.0786 -3.0015 -0.2211
H 2.4495 -1.7877 -1.4752
H 0.8686 1.3299 0.3541
H 1.6755 0.8110 -1.1313
H -2.7400 -0.0108 -0.2576
H -1.4633 -0.1310 0.9590
H -1.1494 2.3829 0.7972
H -2.4737 2.4391 -0.3837

18
CS(=O)(=O)CSCCF conformer 3, 5.1 kJ/mol
C 1.0945 1.7607 -1.6349
S 0.2227 1.9076 -0.1083
O 0.5251 3.1840 0.4700
O -1.1450 1.5335 -0.3367
C 0.9773 0.6737 0.9431
S 0.8549 -1.0163 0.3586
C -0.8571 -1.3844 0.8330
C -1.3448 -2.5945 0.0817
F -0.5640 -3.6981 0.3918
H 2.1431 1.9913 -1.4691
H 0.6447 2.4993 -2.2941
H 0.9598 0.7581 -2.0286
H 2.0304 0.9337 1.0359
H 0.4990 0.8076 1.9142
H -0.9031 -1.5609 1.9067
H -1.4792 -0.5320 0.5660
H -2.3711 -2.8233 0.3656
H -1.2871 -2.4401 -0.9949

18
CS(=O)(=O)CSCCF conformer 4, 6.7 kJ/mol
C 0.8332 0.3140 -2.5480
S -0.4996 -0.5823 -1.8194
O -0.8981 -1.6233 -2.7214
O -1.4697 0.3618 -1.3430
C 0.2352 -1.3890 -0.4028
S 0.9741 -0.3006 0.8120
C -0.5145 0.3805 1.5915
C -0.1490 1.0031 2.9145
F 0.7426 2.0456 2.7153
H 1.6004 -0.3860 -2.8668
H 0.4000 0.8180 -3.4089
H 1.2171 1.0337 -1.8316
H 1.0100 -2.0548 -0.7795
H -0.5728 -1.9907 0.0158
H -1.2172 -0.4348 1.7688
H -0.9814 1.1070 0.9326
H -1.0385 1.4132 3.3910
H 0.3281 0.2846 3.5800

CS(=O)(=O)CSCCN:

- 1: C1-S2-C5-S6 -56°; S2-C5-S6-C7 -67°; C5-S6-C7-C8 -68°; S6-C7-C8-N9 69°; C7-C8-N9-H19 175° | 0.0
- 2: C1-S2-C5-S6 50°; S2-C5-S6-C7 70°; C5-S6-C7-C8 -125°; S6-C7-C8-N9 64°; C7-C8-N9-H19 176° | 4.0
- 3: C1-S2-C5-S6 59°; S2-C5-S6-C7 81°; C5-S6-C7-C8 92°; S6-C7-C8-N9 -58°; C7-C8-N9-H19 -165° | 5.3
- 4: C1-S2-C5-S6 -55°; S2-C5-S6-C7 -121°; C5-S6-C7-C8 78°; S6-C7-C8-N9 -68°; C7-C8-N9-H19 -156°; hydrogen bond N9-H···O3 2.07 Å | 6.8
- 5: C1-S2-C5-S6 61°; S2-C5-S6-C7 75°; C5-S6-C7-C8 159°; S6-C7-C8-N9 -70°; C7-C8-N9-H19 -179° | 8.6

CS(=O)(=O)CSCS:

- 1: C1-S2-C5-S6 -58°; S2-C5-S6-C7 -69°; C5-S6-C7-S8 -49°; S6-C7-S8-H16 93° | 0.0
- 2: C1-S2-C5-S6 -61°; S2-C5-S6-C7 -77°; C5-S6-C7-S8 -61°; S6-C7-S8-H16 -61° | 0.2
- 3: C1-S2-C5-S6 61°; S2-C5-S6-C7 76°; C5-S6-C7-S8 174°; S6-C7-S8-H16 -65° | 7.2
- 4: C1-S2-C5-S6 52°; S2-C5-S6-C7 72°; C5-S6-C7-S8 -107°; S6-C7-S8-H16 77° | 7.8

16
CS(=O)(=O)CSCS conformer 1, 0.0 kJ/mol
C 1.9271 1.2219 0.1406
S 0.5072 0.8822 -0.8490
O 0.6533 -0.4369 -1.4033
O 0.2810 1.9967 -1.7207
C -0.8518 0.8355 0.3063
S -0.7206 -0.3624 1.6266
C -0.8857 -1.9338 0.7271
S -2.2696 -2.0586 -0.4213
H 2.0514 0.4329 0.8755
H 2.7627 1.2409 -0.5552
H 1.8055 2.1933 0.6118
H -1.7312 0.6409 -0.3115
H -0.9415 1.8227 0.7557
H -1.0419 -2.6708 1.5114
H 0.0322 -2.1579 0.1965
H -1.5782 -1.6466 -1.4906

16
CS(=O)(=O)CSCS conformer 2, 0.2 kJ/mol
C -2.3248 0.6733 -0.4066
S -0.8275 0.2347 -1.2311
O -1.1606 -0.3876 -2.4782
O 0.0444 1.3754 -1.2090
C -0.1099 -1.0310 -0.1958
S 0.2877 -0.5138 1.4712
C 1.8083 0.4191 1.1748
S 3.1710 -0.5208 0.4564
H -2.0923 1.0276 0.5929
H -2.7607 1.4688 -1.0060
H -2.9848 -0.1895 -0.3858
H 0.7894 -1.3554 -0.7239
H -0.8155 -1.8581 -0.1474
H 1.6066 1.2358 0.4870
H 2.0861 0.8235 2.1444
H 3.2826 -1.4020 1.4571

16
CS(=O)(=O)CSCS conformer 3, 7.2 kJ/mol
C -0.6894 2.3078 0.0146
S 0.6642 1.3388 -0.5694
O 0.2365 0.6287 -1.7411
O 1.8314 2.1692 -0.6226
C 0.9374 0.1444 0.7318
S -0.4437 -0.9524 1.0645
C -0.3231 -2.0762 -0.3498
S -1.5219 -3.4029 -0.1589
H -1.5468 1.6626 0.1798
H -0.3904 2.8231 0.9229
H -0.8927 3.0243 -0.7776
H 1.8291 -0.4013 0.4196
H 1.1663 0.6974 1.6415
H -0.5742 -1.5519 -1.2673
H 0.6888 -2.4675 -0.4220
H -0.9715 -3.9443 0.9339

16
CS(=O)(=O)CSCS conformer 4, 7.8 kJ/mol
C 1.6031 1.0077 -0.9030
S 1.2049 0.2901 0.6574
O 1.1343 -1.1362 0.4890
O 2.0712 0.8427 1.6561
C -0.4438 0.8784 1.0216
S -1.6822 0.6303 -0.2490
C -1.9610 -1.1646 -0.1736
S -1.2975 -2.1416 -1.5376
H 2.6239 0.6926 -1.1067
H 0.9199 0.6308 -1.6578
H 1.5517 2.0901 -0.8215
H -0.3690 1.9505 1.1981
H -0.7040 0.3854 1.9590
H -1.5824 -1.5352 0.7750
H -3.0382 -1.3059 -0.2004
H -0.0309 -2.1151 -1.1065